Calculated proton affinities (gas phase, 298.15 K, ±2 kJ/mol)

CS(=O)(=O)CC=CCS

{"ion_formed": "CS(=O)(=[OH+])CC=CCS", "atom": "O", "proton_affinity_kj_per_mol": 849}
{"ion_formed": "CS(=O)(=O)CC=CC[SH2+]", "atom": "S", "proton_affinity_kj_per_mol": 844}

CN(C)c1cnc(C(F)(F)F)cn1

{"ion_formed": "CN(C)c1cnc(C(F)(F)F)c[nH+]1", "atom": "N", "proton_affinity_kj_per_mol": 902}
{"ion_formed": "CN(C)c1c[nH+]c(C(F)(F)F)cn1", "atom": "N", "proton_affinity_kj_per_mol": 895}
{"ion_formed": "C[NH+](C)c1cnc(C(F)(F)F)cn1", "atom": "N", "proton_affinity_kj_per_mol": 869}